# Calculated deprotonation enthalpies (isolated molecules, 298.15 K, machine-learned potential, ±0.02 eV)

## CS(=O)(=O)CNS(=O)(=O)c1cccc(N)c1

ion formed: atom; deprotonation enthalpy (eV)
- CS(=O)(=O)C[N-]S(=O)(=O)c1cccc(N)c1: N; 14.283
- CS(=O)(=O)CNS(=O)(=O)c1cccc([NH-])c1: N; 14.946
- CS(=O)(=O)[CH-]NS(=O)(=O)c1cccc(N)c1: C; 15.283
- [CH2-]S(=O)(=O)CNS(=O)(=O)c1cccc(N)c1: C; 15.472

## NC(=O)CSSC[SiH3]

- NC(=O)[CH-]SSC[SiH3]: C; 14.977
- [NH-]C(=O)CSSC[SiH3]: N; 15.119

## CSC1Cc2c(C(C)=O)cnc(CN)c2C(Br)(CN)O1

- [CH2-]C(=O)c1cnc(CN)c2c1CC(SC)OC2(Br)CN: C; 15.061

## NC(=O)C1CCOC1=O

- NC(=O)[C-]1CCOC1=O: C; 14.847
- [NH-]C(=O)C1CCOC1=O: N; 15.299

## C[Si](C)(C)C(O)Cc1ccccc1

- C[Si](C)(C)C([O-])Cc1ccccc1: O; 15.870